**Conformers of O=C(N[C@H]1CCS[C@@H]1OC(F)(F)F)c1cnon1, calculated (isolated molecules, atoms numbered as in the SMILES, hydrogens last, from a machine-learned potential, ±0.4 kJ/mol)**

conformer: shape | energy above the lowest (kJ/mol)
1: O1-C2-N3-C4 4°; C2-N3-C4-C5 88°; S7-C8-O9-C10 137°; C8-O9-C10-F11 178°; O1-C2-C14-C15 2° | 0.00
2: O1-C2-N3-C4 2°; C2-N3-C4-C5 -63°; S7-C8-O9-C10 93°; C8-O9-C10-F11 -55°; O1-C2-C14-C15 -1° | 4.92
3: O1-C2-N3-C4 -1°; C2-N3-C4-C5 113°; S7-C8-O9-C10 91°; C8-O9-C10-F11 -175°; O1-C2-C14-C15 3° | 7.55
4: O1-C2-N3-C4 3°; C2-N3-C4-C5 -66°; S7-C8-O9-C10 164°; C8-O9-C10-F11 -168°; O1-C2-C14-C15 -1° | 12.00
5: O1-C2-N3-C4 3°; C2-N3-C4-C5 -59°; S7-C8-O9-C10 101°; C8-O9-C10-F11 63°; O1-C2-C14-C15 0° | 14.28